# Calculated bond dissociation enthalpies (gas phase, 298.15 K, some bonds left out, ±0.02 eV)

## OC1CCNCS1

{"bond": "C-O", "radicals_formed": "hydroxyl radical, [OH] + [CH]1CCNCS1", "bond_dissociation_enthalpy_ev": 3.835}
{"bond": "O-H", "radicals_formed": "[O]C1CCNCS1 + hydrogen atom, [H]", "bond_dissociation_enthalpy_ev": 4.341}
{"bond": "C-H", "radicals_formed": "O[C]1CCNCS1 + hydrogen atom, [H]", "bond_dissociation_enthalpy_ev": 3.882}
{"bond": "C-H", "radicals_formed": "OC1[CH]CNCS1 + hydrogen atom, [H]", "bond_dissociation_enthalpy_ev": 4.302}
{"bond": "C-H", "radicals_formed": "OC1C[CH]NCS1 + hydrogen atom, [H]", "bond_dissociation_enthalpy_ev": 4.163}
{"bond": "N-H", "radicals_formed": "OC1CC[N]CS1 + hydrogen atom, [H]", "bond_dissociation_enthalpy_ev": 4.041}
{"bond": "C-H", "radicals_formed": "OC1CCN[CH]S1 + hydrogen atom, [H]", "bond_dissociation_enthalpy_ev": 3.850}

## O=C(Nc1ncco1)NC1Cc2nnc(Sc3cc[nH]n3)nc2C1

{"bond": "C-N", "radicals_formed": "O=[C]NC1Cc2nnc(Sc3cc[nH]n3)nc2C1 + [NH]c1ncco1", "bond_dissociation_enthalpy_ev": 3.601}
{"bond": "C-N", "radicals_formed": "O=[C]Nc1ncco1 + [NH]C1Cc2nnc(Sc3cc[nH]n3)nc2C1", "bond_dissociation_enthalpy_ev": 4.479}
{"bond": "C-N", "radicals_formed": "[NH]C(=O)Nc1ncco1 + [CH]1Cc2nnc(Sc3cc[nH]n3)nc2C1", "bond_dissociation_enthalpy_ev": 4.252}
{"bond": "C-S", "radicals_formed": "O=C(Nc1ncco1)NC1Cc2n[c]nnc2C1 + [S]c1cc[nH]n1", "bond_dissociation_enthalpy_ev": 3.416}
{"bond": "C-S", "radicals_formed": "O=C(Nc1ncco1)NC1Cc2nnc([S])nc2C1 + [c]1cc[nH]n1", "bond_dissociation_enthalpy_ev": 4.006}
{"bond": "N-H", "radicals_formed": "O=C([N]c1ncco1)NC1Cc2nnc(Sc3cc[nH]n3)nc2C1 + hydrogen atom, [H]", "bond_dissociation_enthalpy_ev": 4.253}
{"bond": "C-H", "radicals_formed": "O=C(Nc1n[c]co1)NC1Cc2nnc(Sc3cc[nH]n3)nc2C1 + hydrogen atom, [H]", "bond_dissociation_enthalpy_ev": 5.203}
{"bond": "C-H", "radicals_formed": "O=C(Nc1nc[c]o1)NC1Cc2nnc(Sc3cc[nH]n3)nc2C1 + hydrogen atom, [H]", "bond_dissociation_enthalpy_ev": 5.323}
{"bond": "N-H", "radicals_formed": "O=C([N]C1Cc2nnc(Sc3cc[nH]n3)nc2C1)Nc1ncco1 + hydrogen atom, [H]", "bond_dissociation_enthalpy_ev": 4.801}
{"bond": "C-H", "radicals_formed": "O=C(N[C]1Cc2nnc(Sc3cc[nH]n3)nc2C1)Nc1ncco1 + hydrogen atom, [H]", "bond_dissociation_enthalpy_ev": 4.007}
{"bond": "C-H", "radicals_formed": "O=C(Nc1ncco1)NC1[CH]c2nnc(Sc3cc[nH]n3)nc2C1 + hydrogen atom, [H]", "bond_dissociation_enthalpy_ev": 3.841}
{"bond": "C-H", "radicals_formed": "O=C(Nc1ncco1)NC1Cc2nnc(Sc3[c]c[nH]n3)nc2C1 + hydrogen atom, [H]", "bond_dissociation_enthalpy_ev": 5.271}
{"bond": "C-H", "radicals_formed": "O=C(Nc1ncco1)NC1Cc2nnc(Sc3c[c][nH]n3)nc2C1 + hydrogen atom, [H]", "bond_dissociation_enthalpy_ev": 5.169}
{"bond": "N-H", "radicals_formed": "O=C(Nc1ncco1)NC1Cc2nnc(SC3=N[N]C=C3)nc2C1 + hydrogen atom, [H]", "bond_dissociation_enthalpy_ev": 4.397}
{"bond": "C-H", "radicals_formed": "O=C(Nc1ncco1)NC1[CH]c2nc(Sc3cc[nH]n3)nnc2C1 + hydrogen atom, [H]", "bond_dissociation_enthalpy_ev": 3.866}

## CN(CC#N)C(=O)CC1CC1

{"bond": "C-N", "radicals_formed": "methyl radical, [CH3] + N#CC[N]C(=O)CC1CC1", "bond_dissociation_enthalpy_ev": 3.916}
{"bond": "C-N", "radicals_formed": "C[N]C(=O)CC1CC1 + [CH2]C#N", "bond_dissociation_enthalpy_ev": 3.453}
{"bond": "C-C", "radicals_formed": "[CH2]N(C)C(=O)CC1CC1 + [C]#N", "bond_dissociation_enthalpy_ev": 4.810}
{"bond": "C-N", "radicals_formed": "C[N]CC#N + O=[C]CC1CC1", "bond_dissociation_enthalpy_ev": 3.931}
{"bond": "C-C", "radicals_formed": "CN([C]=O)CC#N + [CH2]C1CC1", "bond_dissociation_enthalpy_ev": 3.626}
{"bond": "C-C", "radicals_formed": "[CH2]C(=O)N(C)CC#N + [CH]1CC1", "bond_dissociation_enthalpy_ev": 4.124}
{"bond": "C-H", "radicals_formed": "[CH2]N(CC#N)C(=O)CC1CC1 + hydrogen atom, [H]", "bond_dissociation_enthalpy_ev": 4.055}
{"bond": "C-H", "radicals_formed": "CN([CH]C#N)C(=O)CC1CC1 + hydrogen atom, [H]", "bond_dissociation_enthalpy_ev": 3.659}
{"bond": "C-H", "radicals_formed": "CN(CC#N)C(=O)[CH]C1CC1 + hydrogen atom, [H]", "bond_dissociation_enthalpy_ev": 3.929}
{"bond": "C-H", "radicals_formed": "CN(CC#N)C(=O)C[C]1CC1 + hydrogen atom, [H]", "bond_dissociation_enthalpy_ev": 4.599}
{"bond": "C-H", "radicals_formed": "CN(CC#N)C(=O)CC1[CH]C1 + hydrogen atom, [H]", "bond_dissociation_enthalpy_ev": 4.712}

## CC(=O)OCC(C)(C)OC(C)=O

{"bond": "C-C", "radicals_formed": "methyl radical, [CH3] + CC(=O)OC(C)(C)CO[C]=O", "bond_dissociation_enthalpy_ev": 4.070}
{"bond": "C-O", "radicals_formed": "acetyl radical, C[C]=O + CC(=O)OC(C)(C)C[O]", "bond_dissociation_enthalpy_ev": 4.304}
{"bond": "C-O", "radicals_formed": "CC([O])=O + [CH2]C(C)(C)OC(C)=O", "bond_dissociation_enthalpy_ev": 3.872}
{"bond": "C-C", "radicals_formed": "[CH2]OC(C)=O + C[C](C)OC(C)=O", "bond_dissociation_enthalpy_ev": 3.815}
{"bond": "C-C", "radicals_formed": "C[C](COC(C)=O)OC(C)=O + methyl radical, [CH3]", "bond_dissociation_enthalpy_ev": 3.817}
{"bond": "C-O", "radicals_formed": "C[C](C)COC(C)=O + CC([O])=O", "bond_dissociation_enthalpy_ev": 3.829}
{"bond": "C-O", "radicals_formed": "CC(=O)OCC(C)(C)[O] + acetyl radical, C[C]=O", "bond_dissociation_enthalpy_ev": 4.304}
{"bond": "C-C", "radicals_formed": "CC(=O)OCC(C)(C)O[C]=O + methyl radical, [CH3]", "bond_dissociation_enthalpy_ev": 4.018}
{"bond": "C-H", "radicals_formed": "[CH2]C(=O)OCC(C)(C)OC(C)=O + hydrogen atom, [H]", "bond_dissociation_enthalpy_ev": 4.277}
{"bond": "C-H", "radicals_formed": "CC(=O)O[CH]C(C)(C)OC(C)=O + hydrogen atom, [H]", "bond_dissociation_enthalpy_ev": 4.265}
{"bond": "C-H", "radicals_formed": "[CH2]C(C)(COC(C)=O)OC(C)=O + hydrogen atom, [H]", "bond_dissociation_enthalpy_ev": 4.437}
{"bond": "C-H", "radicals_formed": "[CH2]C(=O)OC(C)(C)COC(C)=O + hydrogen atom, [H]", "bond_dissociation_enthalpy_ev": 4.291}

## O=C(O)COC(=O)NCCc1ccccc1

{"bond": "C-O", "radicals_formed": "O=[C]COC(=O)NCCc1ccccc1 + hydroxyl radical, [OH]", "bond_dissociation_enthalpy_ev": 4.734}
{"bond": "C-C", "radicals_formed": "O=[C]O + [CH2]OC(=O)NCCc1ccccc1", "bond_dissociation_enthalpy_ev": 3.889}
{"bond": "C-O", "radicals_formed": "[CH2]C(=O)O + [O]C(=O)NCCc1ccccc1", "bond_dissociation_enthalpy_ev": 3.596}
{"bond": "C-O", "radicals_formed": "[O]CC(=O)O + O=[C]NCCc1ccccc1", "bond_dissociation_enthalpy_ev": 4.370}
{"bond": "C-N", "radicals_formed": "O=[C]OCC(=O)O + [NH]CCc1ccccc1", "bond_dissociation_enthalpy_ev": 4.549}
{"bond": "C-N", "radicals_formed": "[NH]C(=O)OCC(=O)O + [CH2]Cc1ccccc1", "bond_dissociation_enthalpy_ev": 4.277}
{"bond": "C-C", "radicals_formed": "[CH2]NC(=O)OCC(=O)O + benzyl radical, [CH2]c1ccccc1", "bond_dissociation_enthalpy_ev": 3.174}
{"bond": "C-C", "radicals_formed": "[CH2]CNC(=O)OCC(=O)O + phenyl radical, [c]1ccccc1", "bond_dissociation_enthalpy_ev": 4.530}
{"bond": "O-H", "radicals_formed": "[O]C(=O)COC(=O)NCCc1ccccc1 + hydrogen atom, [H]", "bond_dissociation_enthalpy_ev": 4.763}
{"bond": "C-H", "radicals_formed": "O=C(O)[CH]OC(=O)NCCc1ccccc1 + hydrogen atom, [H]", "bond_dissociation_enthalpy_ev": 3.972}
{"bond": "N-H", "radicals_formed": "O=C(O)COC(=O)[N]CCc1ccccc1 + hydrogen atom, [H]", "bond_dissociation_enthalpy_ev": 4.697}
{"bond": "C-H", "radicals_formed": "O=C(O)COC(=O)N[CH]Cc1ccccc1 + hydrogen atom, [H]", "bond_dissociation_enthalpy_ev": 4.151}
{"bond": "C-H", "radicals_formed": "O=C(O)COC(=O)NC[CH]c1ccccc1 + hydrogen atom, [H]", "bond_dissociation_enthalpy_ev": 3.965}
{"bond": "C-H", "radicals_formed": "O=C(O)COC(=O)NCCc1[c]cccc1 + hydrogen atom, [H]", "bond_dissociation_enthalpy_ev": 4.876}
{"bond": "C-H", "radicals_formed": "O=C(O)COC(=O)NCCc1c[c]ccc1 + hydrogen atom, [H]", "bond_dissociation_enthalpy_ev": 4.882}
{"bond": "C-H", "radicals_formed": "O=C(O)COC(=O)NCCc1cc[c]cc1 + hydrogen atom, [H]", "bond_dissociation_enthalpy_ev": 4.897}

## CC(=O)Nc1ccc2nc(C#N)[nH]c2c1

{"bond": "C-C", "radicals_formed": "methyl radical, [CH3] + N#Cc1nc2ccc(N[C]=O)cc2[nH]1", "bond_dissociation_enthalpy_ev": 3.845}
{"bond": "C-N", "radicals_formed": "acetyl radical, C[C]=O + N#Cc1nc2ccc([NH])cc2[nH]1", "bond_dissociation_enthalpy_ev": 3.597}
{"bond": "C-N", "radicals_formed": "CC([NH])=O + N#Cc1nc2cc[c]cc2[nH]1", "bond_dissociation_enthalpy_ev": 4.815}
{"bond": "C-C", "radicals_formed": "CC(=O)Nc1ccc2n[c][nH]c2c1 + [C]#N", "bond_dissociation_enthalpy_ev": 5.776}
{"bond": "C-H", "radicals_formed": "[CH2]C(=O)Nc1ccc2nc(C#N)[nH]c2c1 + hydrogen atom, [H]", "bond_dissociation_enthalpy_ev": 4.243}
{"bond": "N-H", "radicals_formed": "CC(=O)[N]c1ccc2nc(C#N)[nH]c2c1 + hydrogen atom, [H]", "bond_dissociation_enthalpy_ev": 4.172}
{"bond": "C-H", "radicals_formed": "CC(=O)Nc1[c]cc2nc(C#N)[nH]c2c1 + hydrogen atom, [H]", "bond_dissociation_enthalpy_ev": 4.923}
{"bond": "C-H", "radicals_formed": "CC(=O)Nc1c[c]c2nc(C#N)[nH]c2c1 + hydrogen atom, [H]", "bond_dissociation_enthalpy_ev": 4.995}
{"bond": "N-H", "radicals_formed": "CC(=O)Nc1ccc2c(c1)[N]C(C#N)=N2 + hydrogen atom, [H]", "bond_dissociation_enthalpy_ev": 4.179}
{"bond": "C-H", "radicals_formed": "CC(=O)Nc1[c]c2[nH]c(C#N)nc2cc1 + hydrogen atom, [H]", "bond_dissociation_enthalpy_ev": 4.957}